# Computed tautomeric equilibria (gas phase, 298.15 K, machine-learned potential, ±0.03 eV)

tautomer A: tautomer B | ΔH (A to B) (eV) | ΔG (A to B) (eV)
NCc1ccn[nH]1: NCc1cc[nH]n1 | 0.044 | 0.031
O=C(O)C1C=CC=C2C=C(C3CC3)N=C21: O=C(O)c1cccc2cc(C3CC3)[nH]c12 | -1.690 | -1.680
[O-][N+](O)=CNc1cccc(C(F)(F)F)c1: O=[N+]([O-])CNc1cccc(C(F)(F)F)c1 | -0.439 | -0.405